Isomers (computed, gas phase, 298.15 K):

**C6H11NO4 (±2 kJ/mol)**

isomer,ΔH relative to the lowest isomer listed (kJ/mol)
COC(=O)[C@@H](C)CC[N+](=O)[O-],343.3
COCC/C(=N/O)OC(C)=O,300.6
COC(=O)[C@@H](O)CNC(C)=O,59.4
CC(=O)O[C@@H](N)CCC(=O)O,7.6
CC(=O)N[C@@H](O)CCC(=O)O,0.0

**C7H14N2O2 (±2 kJ/mol)**

isomer,ΔH relative to the lowest isomer listed (kJ/mol)
CN(C)CN(C=O)C[C@@H]1CO1,212.4
CN(C)CC(=O)N(C)CC=O,127.9
CC(=O)N/C(CC(C)C)=N\O,116.9
CN(C)[C@@H](O)[C@@H](O)CCC#N,113.6
CC(=O)NN1CCC(O)CC1,104.5
CC(C)CNC(=O)[C@@H](N)C=O,20.5
NC[C@@H]1CCC[C@H](C(N)=O)O1,5.4
CC(=O)CCNC(=O)[C@@H](C)N,0.0

**C4H10NO6P (±2 kJ/mol)**

isomer,ΔH relative to the lowest isomer listed (kJ/mol)
O=C(COP(=O)(O)O)NCCO,48.9
CC(=O)N[C@@H](CO)OP(=O)(O)O,5.2
NC(=O)C[C@@H](O)COP(=O)(O)O,0.0

**C4H7ClO3 (±0.8 kJ/mol)**

isomer,ΔH relative to the lowest isomer listed (kJ/mol)
OO[C@@H]1C[C@H](Cl)CO1,1.6
OO[C@@H]1C[C@@H](Cl)CO1,0.0